# Computed electron affinities of radicals (gas phase, 298.15 K, ±0.5 kcal/mol)

radical	anion	electron affinity (kcal/mol)
CC(=O)CC[CH]S(C)=O	CC(=O)CC[CH-]S(C)=O	39.9
[CH2]C(=O)NCCCC(C)=O	[CH2-]C(=O)NCCCC(C)=O	41.7
CC(=O)[CH]CCc1ccccc1	CC(=O)[CH-]CCc1ccccc1	43.5
[CH2]S(=O)CCCC(C)=O	[CH2-]S(=O)CCCC(C)=O	44.5
[CH2]C(=O)CCCc1ccccc1	[CH2-]C(=O)CCCc1ccccc1	46.2
[CH2]C(=O)CCF	[CH2-]C(=O)CCF	48.5
CC(=O)CC[CH]S(C)(=O)=O	CC(=O)CC[CH-]S(C)(=O)=O	48.8
CC(=O)[CH]CO	CC(=O)[CH-]CO	48.8
CC(=O)[CH]CF	CC(=O)[CH-]CF	50.2
CC(=O)[CH]CCS(C)=O	CC(=O)[CH-]CCS(C)=O	51.6
[CH2]C(=O)CCCS(C)=O	[CH2-]C(=O)CCCS(C)=O	52.6
[CH2]S(=O)(=O)CCCC(C)=O	[CH2-]S(=O)(=O)CCCC(C)=O	52.6
[CH2]C(=O)CCO	[CH2-]C(=O)CCO	52.6
CC(=O)CC[O]	CC(=O)CC[O-]	53.9
CC(=O)[CH]CCS(C)(=O)=O	CC(=O)[CH-]CCS(C)(=O)=O	54.0
CC(=O)[CH]CCNC(C)=O	CC(=O)[CH-]CCNC(C)=O	55.5
[CH2]C(=O)CCCS(C)(=O)=O	[CH2-]C(=O)CCCS(C)(=O)=O	57.0
[CH2]C(=O)CCCNC(C)=O	[CH2-]C(=O)CCCNC(C)=O	59.4
CC(=O)CCC[N]C(C)=O	CC(=O)CCC[N-]C(C)=O	66.4